Isomers of C14H11N3O, computed (isolated molecules, 298.15 K, from a machine-learned potential, ±0.8 kcal/mol)

isomer: relative enthalpy (kcal/mol)
- N#Cc1ccc(C[C@@H](N=O)c2ccncc2)cc1: 34.0
- N#Cc1ccc([C@@](N)(C#N)Cc2ccco2)cc1: 0.0
- N#Cc1ccc([C@@H](Cc2ccncc2)N=O)cc1: 33.9
- N#Cc1ccc(/C(Cc2ccncc2)=N/O)cc1: 15.3
- N#Cc1ccc(C/C(=N\O)c2ccncc2)cc1: 15.7